Bonds broken and formed, computed (isolated molecules, 298.15 K, bond dissociation enthalpies in kJ/mol, machine-learned potential, ±2 kJ/mol)

C=CCOC(=O)C(N)O + [H][H] -> C=CCO + NC(O)C=O: ΔH 30.1 kJ/mol
  broken: O-C in C=CCOC(=O)C(N)O 425.3, H-H in [H][H] 435.4
  formed: O-H in C=CCO 442.0, C-H in NC(O)C=O 388.6